# Computed tautomers (gas phase, 298.15 K, ±1.4 kJ/mol)

tautomer A	tautomer B	ΔH (A to B) (kJ/mol)	ΔG (A to B) (kJ/mol)
O=C(CF)NCBr	OC(CF)=NCBr	68.9	69.0
O=C(CF)NCBr	OC(=CF)NCBr	104.0	105.5
O=C(CF)NCCO	OCCN=C(O)CF	64.8	62.1
O=C(CF)NCCO	OCCNC(O)=CF	119.1	117.2
O=C(CF)NCF	OC(CF)=NCF	64.2	65.0
O=C(CF)NCF	OC(=CF)NCF	114.1	114.8
O=C(CF)NC[N+](=O)[O-]	O=C(CF)NC=[N+]([O-])O	43.2	42.9
O=C(CF)NC[N+](=O)[O-]	[O-][N+](O)=CNC(O)=CF	155.9	153.3
O=C(CF)NC[N+](=O)[O-]	[O-][N+](O)=CN=C(O)CF	87.5	90.8
O=C(CF)NC[N+](=O)[O-]	O=[N+]([O-])CN=C(O)CF	66.2	67.1
O=C(CO)NCBr	OCC(O)=NCBr	52.4	54.2
O=C(CO)NCBr	OC=C(O)NCBr	92.9	94.1
O=C(CO)NCBr	O=CC(O)NCBr	67.7	68.6
O=C(CO)NCF	O=CC(O)NCF	70.7	71.3
O=C(CO)NCF	OCC(O)=NCF	50.1	51.7
O=C(CO)NCF	OC=C(O)NCF	97.7	100.5
O=C(CO)NCS	OC=C(O)NCS	102.8	103.9
O=C(CO)NCS	O=CC(O)NCS	78.7	81.6
O=C(CO)NCS	OCC(O)=NCS	54.1	56.7
O=C(CS)NCBr	OC(CS)=NCBr	61.0	62.1
O=C(CS)NCBr	OC(C=S)NCBr	119.4	122.2
O=C(CS)NCBr	OC(=CS)NCBr	71.7	73.6